Bond lengths and angles (computed, isolated molecules, atoms numbered as in the SMILES, hydrogens last)

COCN(C=O)CC(=O)OC:

bond: length (Å)
- C1-O2: 1.415
- O2-C3: 1.400
- C3-N4: 1.438
- N4-C5: 1.360
- C5=O6: 1.212
- N4-C7: 1.440
- C7-C8: 1.517
- C8=O9: 1.202
- C8-O10: 1.337
- O10-C11: 1.434
- C1-H12: 1.092
- C1-H13: 1.094
- C1-H14: 1.085
- C3-H15: 1.095
- C3-H16: 1.088
- C5-H17: 1.100
- C7-H18: 1.089
- C7-H19: 1.088
- C11-H20: 1.087
- C11-H21: 1.083
- C11-H22: 1.086

angle: value (degrees)
- C1-O2-C3: 112.8
- O2-C3-N4: 113.1
- C3-N4-C5: 121.9
- C3-N4-C7: 118.9
- C5-N4-C7: 119.0
- N4-C5-O6: 124.5
- N4-C7-C8: 115.3
- C7-C8-O9: 122.6
- C7-C8-O10: 113.1
- O9-C8-O10: 124.3
- C8-O10-C11: 114.0

COCN(C=O)CC1CCC1:

bond: length (Å)
- C1-O2: 1.414
- O2-C3: 1.404
- C3-N4: 1.435
- N4-C5: 1.360
- C5=O6: 1.213
- N4-C7: 1.458
- C7-C8: 1.514
- C8-C9: 1.547
- C9-C10: 1.544
- C10-C11: 1.545
- C11-C8: 1.545
- C1-H12: 1.085
- C1-H13: 1.094
- C1-H14: 1.092
- C3-H15: 1.088
- C3-H16: 1.095
- C5-H17: 1.101
- C7-H18: 1.092
- C7-H19: 1.090
- C8-H20: 1.090
- C9-H21: 1.088
- C9-H22: 1.089
- C10-H23: 1.089
- C10-H24: 1.087
- C11-H25: 1.091
- C11-H26: 1.088

angle: value (degrees)
- C1-O2-C3: 112.6
- O2-C3-N4: 114.2
- C3-N4-C5: 120.7
- C3-N4-C7: 119.5
- C5-N4-C7: 119.7
- N4-C5-O6: 125.3
- N4-C7-C8: 113.8
- C7-C8-C9: 118.9
- C7-C8-C11: 117.2
- C9-C8-C11: 88.1
- C8-C9-C10: 88.1
- C9-C10-C11: 88.2
- C10-C11-C8: 88.2

COCN(C=O)CCC(C)=O:

bond: length (Å)
- C1-O2: 1.415
- O2-C3: 1.418
- C3-N4: 1.423
- N4-C5: 1.364
- C5=O6: 1.212
- N4-C7: 1.455
- C7-C8: 1.521
- C8-C9: 1.516
- C9-C10: 1.502
- C9=O11: 1.213
- C1-H12: 1.093
- C1-H13: 1.094
- C1-H14: 1.086
- C3-H15: 1.094
- C3-H16: 1.093
- C5-H17: 1.100
- C7-H18: 1.089
- C7-H19: 1.086
- C8-H20: 1.095
- C8-H21: 1.090
- C10-H22: 1.090
- C10-H23: 1.091
- C10-H24: 1.086

angle: value (degrees)
- C1-O2-C3: 110.9
- O2-C3-N4: 109.6
- C3-N4-C5: 119.3
- C3-N4-C7: 119.9
- C5-N4-C7: 119.4
- N4-C5-O6: 125.1
- N4-C7-C8: 112.9
- C7-C8-C9: 113.6
- C8-C9-C10: 116.2
- C8-C9-O11: 121.6
- C10-C9-O11: 122.1

COCN(C=O)CCCO:

bond: length (Å)
- C1-O2: 1.413
- O2-C3: 1.409
- C3-N4: 1.424
- N4-C5: 1.354
- C5=O6: 1.218
- N4-C7: 1.460
- C7-C8: 1.524
- C8-C9: 1.521
- C9-O10: 1.413
- C1-H11: 1.094
- C1-H12: 1.085
- C1-H13: 1.094
- C3-H14: 1.096
- C3-H15: 1.095
- C5-H16: 1.098
- C7-H17: 1.090
- C7-H18: 1.088
- C8-H19: 1.092
- C8-H20: 1.091
- C9-H21: 1.089
- C9-H22: 1.094
- O10-H23: 0.966

angle: value (degrees)
- C1-O2-C3: 111.0
- O2-C3-N4: 109.9
- C3-N4-C5: 119.6
- C3-N4-C7: 119.9
- C5-N4-C7: 120.3
- N4-C5-O6: 125.2
- N4-C7-C8: 114.3
- C7-C8-C9: 113.3
- C8-C9-O10: 112.5

COCN(C=O)COC(C)=O:

bond: length (Å)
- C1-O2: 1.414
- O2-C3: 1.411
- C3-N4: 1.428
- N4-C5: 1.374
- C5=O6: 1.207
- N4-C7: 1.432
- C7-O8: 1.432
- O8-C9: 1.350
- C9-C10: 1.496
- C9=O11: 1.205
- C1-H12: 1.094
- C1-H13: 1.093
- C1-H14: 1.085
- C3-H15: 1.092
- C3-H16: 1.095
- C5-H17: 1.099
- C7-H18: 1.085
- C7-H19: 1.083
- C10-H20: 1.084
- C10-H21: 1.087
- C10-H22: 1.089

angle: value (degrees)
- C1-O2-C3: 110.9
- O2-C3-N4: 109.5
- C3-N4-C5: 119.1
- C3-N4-C7: 120.0
- C5-N4-C7: 119.2
- N4-C5-O6: 125.0
- N4-C7-O8: 111.9
- C7-O8-C9: 115.9
- O8-C9-C10: 110.6
- O8-C9-O11: 123.9
- C10-C9-O11: 125.5

COCN(C=O)C[Si](C)(C)C:

bond: length (Å)
- C1-O2: 1.415
- O2-C3: 1.401
- C3-N4: 1.438
- N4-C5: 1.350
- C5=O6: 1.217
- N4-C7: 1.462
- C7-Si8: 1.906
- Si8-C9: 1.874
- Si8-C10: 1.866
- Si8-C11: 1.861
- C1-H12: 1.085
- C1-H13: 1.094
- C1-H14: 1.091
- C3-H15: 1.095
- C3-H16: 1.088
- C5-H17: 1.100
- C7-H18: 1.095
- C7-H19: 1.091
- C9-H20: 1.091
- C9-H21: 1.092
- C9-H22: 1.091
- C10-H23: 1.091
- C10-H24: 1.091
- C10-H25: 1.089
- C11-H26: 1.087
- C11-H27: 1.092
- C11-H28: 1.092

angle: value (degrees)
- C1-O2-C3: 112.5
- O2-C3-N4: 113.2
- C3-N4-C5: 121.0
- C3-N4-C7: 118.4
- C5-N4-C7: 120.5
- N4-C5-O6: 124.5
- N4-C7-Si8: 118.3
- C7-Si8-C9: 103.7
- C7-Si8-C10: 110.6
- C7-Si8-C11: 113.0
- C9-Si8-C10: 108.8
- C9-Si8-C11: 107.9
- C10-Si8-C11: 112.4